Geometry and vibrations, calculated (isolated molecules, Å, at the energy minimum):

**CC(C)(CNO)c1ccsc1N(B(O)O)[C@H]1CCCCN1, C13H24BN3O3S**

45
CC(C)(CNO)c1ccsc1N(B(O)O)[C@H]1CCCCN1
C -0.860 0.344 -3.777
C -0.308 0.353 -2.351
C 1.062 1.040 -2.382
C -1.263 1.106 -1.396
N -1.431 2.544 -1.561
O -2.162 2.804 -2.775
C -0.195 -1.071 -1.816
C -0.691 -2.214 -2.518
C -0.511 -3.394 -1.858
S 0.273 -3.160 -0.364
C 0.358 -1.439 -0.605
N 0.967 -0.640 0.382
B 2.412 -0.472 0.385
O 3.190 -1.040 -0.583
O 3.031 0.281 1.329
C 0.164 -0.372 1.579
C 0.432 -1.357 2.713
C -0.378 -0.998 3.954
C -0.105 0.444 4.363
C -0.369 1.372 3.191
N 0.460 0.983 2.047
H -0.905 1.358 -4.165
H -1.869 -0.066 -3.817
H -0.217 -0.248 -4.430
H 1.781 0.429 -2.926
H 1.459 1.215 -1.384
H 0.993 1.997 -2.902
H -0.888 0.982 -0.380
H -2.256 0.656 -1.435
H -0.524 2.963 -1.738
H -2.890 3.342 -2.459
H -1.165 -2.163 -3.484
H -0.799 -4.380 -2.181
H 2.692 -1.607 -1.175
H 2.359 0.720 1.877
H -0.891 -0.465 1.282
H 1.500 -1.332 2.941
H 0.187 -2.362 2.369
H -0.140 -1.683 4.768
H -1.444 -1.116 3.739
H -0.733 0.733 5.206
H 0.937 0.549 4.673
H -1.438 1.334 2.936
H -0.125 2.402 3.447
H 0.299 1.626 1.280

Harmonic vibrations (cm^-1): 15, 35, 40, 65, 72, 84, 106, 110, 121, 154, 179, 204, 212, 246, 256, 274, 282, 293, 318, 329, 344, 354, 355, 370, 388, 410, 433, 453, 471, 475, 492, 500, 504, 542, 580, 638, 664, 671, 686, 738, 758, 783, 786, 826, 847, 854, 868, 880, 885, 898, 907, 914, 929, 946, 953, 968, 993, 1021, 1034, 1050, 1056, 1076, 1088, 1108, 1121, 1141, 1149, 1159, 1172, 1177, 1204, 1218, 1237, 1245, 1254, 1281, 1298, 1306, 1321, 1348, 1353, 1358, 1371, 1381, 1389, 1392, 1400, 1406, 1419, 1426, 1437, 1455, 1461, 1477, 1484, 1490, 1492, 1494, 1500, 1501, 1501, 1514, 1516, 1521, 1575, 2953, 2962, 3023, 3035, 3038, 3041, 3042, 3062, 3086, 3092, 3095, 3099, 3107, 3111, 3115, 3133, 3145, 3232, 3252, 3486, 3495, 3597, 3834, 3860
Zero-point energy: 1009.2 kJ/mol
Entropy at 298.15 K (vibrations below 60 cm^-1 counted as 60): 631.1 J/(mol K)
Rotational constants (GHz): 0.345, 0.234, 0.186

**CC(C)(CNO)c1nn[nH]c1C(N)=O, C7H13N5O2**

27
CC(C)(CNO)c1nn[nH]c1C(N)=O
C -1.980 -1.302 -1.110
C -1.039 -0.348 -0.369
C -1.353 1.078 -0.829
C -1.349 -0.512 1.127
N -0.484 0.266 2.016
O 0.560 -0.594 2.499
C 0.391 -0.711 -0.693
N 0.664 -1.930 -1.243
N 1.938 -2.020 -1.518
N 2.489 -0.873 -1.157
C 1.590 -0.012 -0.628
C 2.160 1.288 -0.182
N 1.484 1.969 0.763
O 3.232 1.650 -0.643
H -1.806 -2.336 -0.825
H -1.834 -1.225 -2.185
H -3.013 -1.035 -0.881
H -1.156 1.177 -1.896
H -2.410 1.291 -0.658
H -0.769 1.833 -0.310
H -2.372 -0.164 1.291
H -1.296 -1.566 1.406
H -1.005 0.477 2.858
H 1.369 -0.159 2.214
H 3.465 -0.677 -1.313
H 0.641 1.596 1.197
H 1.885 2.838 1.069

Harmonic vibrations (cm^-1): 40, 74, 99, 119, 166, 172, 197, 218, 226, 260, 278, 302, 311, 341, 360, 404, 426, 469, 501, 552, 580, 601, 651, 688, 709, 759, 782, 852, 870, 877, 921, 964, 996, 1020, 1043, 1080, 1093, 1111, 1136, 1148, 1189, 1215, 1238, 1257, 1295, 1311, 1351, 1381, 1406, 1408, 1426, 1436, 1465, 1489, 1491, 1496, 1502, 1512, 1524, 1582, 1661, 1735, 3028, 3040, 3044, 3086, 3112, 3121, 3144, 3152, 3341, 3507, 3629, 3672, 3791
Zero-point energy: 582.7 kJ/mol
Entropy at 298.15 K (vibrations below 60 cm^-1 counted as 60): 482.6 J/(mol K)
Rotational constants (GHz): 0.851, 0.669, 0.518

**CC(C)(CO)[C@H](CO)c1ccc(OCc2cc[nH]c2)nc1, C16H22N2O3**

43
CC(C)(CO)[C@H](CO)c1ccc(OCc2cc[nH]c2)nc1
C 2.403 3.049 2.010
C 1.685 1.887 1.321
C 1.295 0.843 2.367
C 2.663 1.208 0.367
O 3.070 2.136 -0.633
C 0.467 2.420 0.514
C -0.559 3.152 1.378
O -1.576 3.753 0.594
C -0.204 1.359 -0.332
C 0.086 1.243 -1.701
C -0.518 0.266 -2.458
C -1.428 -0.592 -1.822
O -2.008 -1.525 -2.598
C -2.814 -2.522 -1.935
C -1.987 -3.588 -1.307
C -1.424 -4.720 -1.963
C -0.726 -5.437 -1.025
N -0.845 -4.781 0.172
C -1.605 -3.657 0.013
N -1.740 -0.500 -0.543
C -1.133 0.464 0.174
H 3.332 2.695 2.460
H 1.797 3.478 2.806
H 2.651 3.833 1.297
H 0.605 1.255 3.102
H 0.832 -0.033 1.911
H 2.184 0.510 2.905
H 2.187 0.336 -0.091
H 3.528 0.865 0.944
H 3.720 1.708 -1.192
H 0.869 3.163 -0.179
H -0.999 2.482 2.122
H -0.085 3.971 1.912
H -1.967 3.065 0.049
H 0.799 1.923 -2.149
H -0.320 0.144 -3.513
H -3.421 -2.931 -2.739
H -3.456 -2.036 -1.206
H -1.528 -4.974 -3.004
H -0.166 -6.351 -1.106
H -0.434 -5.079 1.035
H -1.808 -2.986 0.828
H -1.427 0.506 1.216

Harmonic vibrations (cm^-1): 17, 23, 37, 41, 61, 78, 107, 123, 147, 162, 192, 201, 215, 230, 238, 247, 267, 297, 310, 338, 341, 357, 365, 378, 400, 434, 469, 492, 511, 529, 555, 571, 609, 634, 643, 650, 711, 736, 740, 780, 805, 816, 846, 856, 862, 904, 921, 942, 954, 961, 969, 983, 996, 998, 1013, 1020, 1032, 1046, 1078, 1081, 1084, 1089, 1107, 1147, 1157, 1176, 1204, 1212, 1223, 1242, 1257, 1285, 1296, 1305, 1310, 1312, 1324, 1330, 1346, 1370, 1383, 1402, 1411, 1417, 1430, 1435, 1443, 1454, 1474, 1493, 1495, 1500, 1513, 1517, 1524, 1526, 1528, 1532, 1610, 1613, 1655, 3001, 3017, 3033, 3037, 3044, 3058, 3087, 3102, 3106, 3118, 3123, 3132, 3144, 3161, 3188, 3214, 3246, 3274, 3277, 3696, 3810, 3858
Zero-point energy: 958.1 kJ/mol
Entropy at 298.15 K (vibrations below 60 cm^-1 counted as 60): 621.9 J/(mol K)
Rotational constants (GHz): 0.529, 0.161, 0.149

**CC(C)(CO)c1cnc2ccc(Cl)nc2c1, C12H13ClN2O**

29
CC(C)(CO)c1cnc2ccc(Cl)nc2c1
C -1.006 0.611 2.538
C 0.214 -0.100 1.963
C 0.300 -1.508 2.562
C 1.477 0.673 2.368
O 1.499 2.004 1.891
C 0.161 -0.186 0.446
C 1.200 -0.865 -0.254
N 1.277 -1.003 -1.557
C 0.278 -0.454 -2.300
C 0.306 -0.582 -3.708
C -0.703 -0.029 -4.443
C -1.733 0.651 -3.746
Cl -3.010 1.340 -4.692
N -1.803 0.800 -2.458
C -0.798 0.247 -1.719
C -0.835 0.377 -0.313
H -1.062 1.643 2.197
H -1.928 0.096 2.268
H -0.933 0.623 3.626
H -0.580 -2.089 2.289
H 0.345 -1.447 3.649
H 1.182 -2.048 2.219
H 2.370 0.128 2.045
H 1.510 0.746 3.455
H 1.536 1.977 0.932
H 2.011 -1.314 0.307
H 1.126 -1.117 -4.166
H -0.739 -0.095 -5.519
H -1.662 0.919 0.121

Harmonic vibrations (cm^-1): 30, 63, 104, 120, 134, 193, 218, 228, 262, 281, 292, 299, 312, 348, 351, 383, 410, 442, 490, 493, 513, 534, 618, 631, 644, 679, 698, 791, 800, 854, 858, 919, 934, 952, 961, 971, 980, 995, 998, 1039, 1089, 1111, 1125, 1147, 1186, 1198, 1223, 1251, 1265, 1301, 1338, 1365, 1380, 1402, 1405, 1410, 1431, 1438, 1468, 1494, 1496, 1507, 1514, 1521, 1523, 1600, 1633, 1653, 3014, 3035, 3040, 3092, 3110, 3114, 3119, 3132, 3163, 3207, 3217, 3228, 3824
Zero-point energy: 607.7 kJ/mol
Entropy at 298.15 K (vibrations below 60 cm^-1 counted as 60): 497.5 J/(mol K)
Rotational constants (GHz): 1.063, 0.238, 0.217

**CC(C)(CO)c1nnc(Cl)s1, C6H9ClN2OS**

20
CC(C)(CO)c1nnc(Cl)s1
C -1.268 -0.204 1.306
C -0.502 -0.387 -0.005
C -0.244 -1.872 -0.266
C -1.320 0.173 -1.178
O -1.673 1.528 -1.033
C 0.810 0.346 0.072
N 1.123 1.362 -0.680
N 2.368 1.878 -0.429
C 2.959 1.229 0.519
Cl 4.520 1.616 1.072
S 2.061 -0.074 1.199
H -2.212 -0.747 1.254
H -1.486 0.847 1.479
H -0.698 -0.593 2.150
H 0.309 -2.019 -1.193
H -1.194 -2.401 -0.342
H 0.325 -2.323 0.547
H -0.771 0.005 -2.109
H -2.253 -0.390 -1.228
H -0.855 2.026 -1.133

Harmonic vibrations (cm^-1): 27, 85, 137, 169, 201, 225, 248, 261, 280, 302, 332, 375, 429, 458, 539, 567, 583, 591, 662, 671, 775, 859, 924, 961, 997, 1040, 1072, 1093, 1109, 1118, 1196, 1216, 1274, 1319, 1396, 1404, 1422, 1444, 1459, 1486, 1492, 1493, 1504, 1512, 1522, 3023, 3033, 3037, 3089, 3110, 3114, 3118, 3139, 3769
Zero-point energy: 398.7 kJ/mol
Entropy at 298.15 K (vibrations below 60 cm^-1 counted as 60): 438.1 J/(mol K)
Rotational constants (GHz): 1.843, 0.490, 0.428

**CC(C)(COC(F)(F)F)[C@]1(Cl)CCCN1, C9H15ClF3NO**

30
CC(C)(COC(F)(F)F)[C@]1(Cl)CCCN1
C -0.701 0.727 -1.696
C -0.790 0.582 -0.173
C -1.365 1.869 0.424
C -1.789 -0.517 0.159
O -1.293 -1.780 -0.335
C -2.140 -2.807 -0.219
F -3.259 -2.629 -0.931
F -2.520 -3.026 1.042
F -1.535 -3.895 -0.667
C 0.616 0.310 0.401
Cl 0.395 -0.122 2.262
C 1.594 1.479 0.410
C 2.966 0.803 0.567
C 2.721 -0.678 0.220
N 1.337 -0.699 -0.247
H -1.678 1.021 -2.081
H -0.401 -0.204 -2.167
H 0.014 1.497 -1.978
H -0.778 2.730 0.111
H -1.377 1.831 1.512
H -2.385 2.017 0.070
H -1.942 -0.598 1.232
H -2.734 -0.296 -0.339
H 1.524 1.989 -0.551
H 1.373 2.192 1.198
H 3.703 1.254 -0.092
H 3.326 0.897 1.588
H 3.380 -1.044 -0.565
H 2.851 -1.304 1.105
H 0.886 -1.600 -0.262

Harmonic vibrations (cm^-1): 17, 37, 71, 82, 108, 156, 159, 199, 213, 217, 238, 255, 291, 319, 333, 356, 374, 421, 441, 458, 522, 553, 595, 626, 636, 672, 693, 759, 792, 859, 896, 908, 925, 949, 954, 966, 998, 1023, 1049, 1066, 1084, 1103, 1127, 1197, 1205, 1211, 1232, 1248, 1262, 1264, 1289, 1300, 1311, 1318, 1334, 1343, 1377, 1405, 1420, 1445, 1477, 1484, 1496, 1498, 1508, 1510, 1516, 1525, 1535, 3035, 3042, 3046, 3066, 3070, 3087, 3097, 3116, 3121, 3133, 3136, 3142, 3151, 3154, 3593
Zero-point energy: 641.2 kJ/mol
Entropy at 298.15 K (vibrations below 60 cm^-1 counted as 60): 519.4 J/(mol K)
Rotational constants (GHz): 0.866, 0.342, 0.321